Conformers, calculated (gas phase, atoms numbered as in the SMILES, hydrogens last, ±0.004 eV)

N#Cn1nncc1C(=O)NCS(=O)(=O)c1ccccc1:

conformer  shape                                                                                                 ΔE (eV)
1          C6-C7-C8-O9 157°; C7-C8-N10-C11 -169°; C8-N10-C11-S12 97°; N10-C11-S12-O13 53°; C11-S12-C15-C16 -80°  0.000
2          C6-C7-C8-O9 -5°; C7-C8-N10-C11 -171°; C8-N10-C11-S12 98°; N10-C11-S12-O13 -176°; C11-S12-C15-C16 94°  0.069

N#Cn1nnnc1C(=O)N(CCO)c1cc(S)nc2c1CN2:

conformer  shape                                                                                                                                ΔE (eV)
1          N6-C7-C8-O9 -124°; C7-C8-N10-C11 19°; C8-N10-C11-C12 80°; N10-C11-C12-O13 -63°; C11-C12-O13-H27 163°                                 0.000
2          N6-C7-C8-O9 141°; C7-C8-N10-C11 5°; C8-N10-C11-C12 97°; N10-C11-C12-O13 -54°; C11-C12-O13-H27 -56°; hydrogen bond O13-H···N6 2.12 Å  0.043
3          N6-C7-C8-O9 -140°; C7-C8-N10-C11 -180°; C8-N10-C11-C12 -90°; N10-C11-C12-O13 48°; C11-C12-O13-H27 52°                                0.057
4          N6-C7-C8-O9 -133°; C7-C8-N10-C11 -169°; C8-N10-C11-C12 72°; N10-C11-C12-O13 65°; C11-C12-O13-H27 -168°                               0.090
5          N6-C7-C8-O9 -127°; C7-C8-N10-C11 24°; C8-N10-C11-C12 77°; N10-C11-C12-O13 -65°; C11-C12-O13-H27 163°                                 0.096